Vibrations (calculated, isolated molecules, harmonic)

**c1cc2c(cn1)[C@@H](CN[C@H]1CCc3nc[nH]c3S1)C2, C14H16N4S**

Vibrational wavenumbers, cm⁻¹: 11, 28, 38, 60, 100, 117, 189, 212, 228, 234, 286, 291, 328, 352, 382, 398, 437, 451, 474, 499, 515, 547, 581, 605, 624, 654, 666, 672, 712, 732, 756, 793, 805, 808, 846, 889, 901, 916, 943, 950, 957, 989, 1009, 1018, 1041, 1052, 1070, 1087, 1121, 1133, 1135, 1140, 1173, 1185, 1193, 1211, 1220, 1223, 1229, 1234, 1271, 1282, 1288, 1309, 1324, 1329, 1344, 1352, 1378, 1392, 1402, 1448, 1458, 1470, 1481, 1488, 1498, 1501, 1512, 1519, 1603, 1629, 1638, 2954, 2969, 3035, 3041, 3067, 3069, 3078, 3082, 3101, 3131, 3166, 3169, 3203, 3264, 3509, 3672
Zero-point energy: 752.9 kJ/mol
Entropy at 298.15 K (vibrations below 60 cm^-1 counted as 60): 530.0 J/(mol K)
Rotational constants (GHz): 0.612, 0.227, 0.208

**Fc1ccc(/C=C/[C@@H]2C[C@@H]2CCl)cc1, C12H12ClF**

Vibrational wavenumbers, cm⁻¹: 27, 28, 57, 92, 117, 165, 198, 230, 275, 345, 363, 386, 418, 423, 478, 508, 543, 596, 646, 721, 740, 786, 801, 817, 829, 844, 856, 879, 902, 915, 959, 978, 980, 996, 1033, 1055, 1070, 1112, 1114, 1133, 1145, 1178, 1218, 1229, 1254, 1268, 1294, 1300, 1322, 1334, 1345, 1402, 1427, 1446, 1488, 1500, 1551, 1636, 1656, 1704, 3094, 3144, 3148, 3151, 3154, 3158, 3180, 3180, 3190, 3214, 3216, 3238
Zero-point energy: 545.4 kJ/mol
Entropy at 298.15 K (vibrations below 60 cm^-1 counted as 60): 477.8 J/(mol K)
Rotational constants (GHz): 1.227, 0.256, 0.222

**CN(C)[C@@H](N)C(=O)OCC(N)=O, C6H13N3O3**

Vibrational wavenumbers, cm⁻¹: 40, 52, 71, 80, 92, 163, 216, 241, 247, 293, 325, 333, 341, 382, 416, 438, 445, 510, 519, 562, 576, 706, 733, 782, 845, 854, 874, 944, 1027, 1049, 1070, 1078, 1102, 1113, 1126, 1177, 1210, 1264, 1286, 1305, 1308, 1352, 1380, 1407, 1418, 1445, 1472, 1478, 1497, 1501, 1514, 1517, 1642, 1651, 1770, 1816, 2948, 2966, 2986, 3092, 3094, 3108, 3135, 3138, 3172, 3502, 3534, 3605, 3700
Zero-point energy: 550.5 kJ/mol
Entropy at 298.15 K (vibrations below 60 cm^-1 counted as 60): 477.6 J/(mol K)
Rotational constants (GHz): 2.111, 0.503, 0.455

**C=C(C(=O)CO)[C@@]1(C)S[C@@H]1OC(=O)c1nc2c(s1)CCCN2, C14H16N2O4S2**

Vibrational wavenumbers, cm⁻¹: 17, 23, 35, 49, 64, 78, 87, 91, 117, 143, 155, 184, 200, 204, 226, 251, 275, 290, 301, 311, 321, 342, 360, 371, 382, 424, 454, 463, 495, 502, 520, 537, 564, 597, 662, 680, 688, 695, 710, 727, 738, 748, 768, 819, 839, 875, 880, 896, 944, 972, 989, 1005, 1027, 1030, 1048, 1064, 1081, 1084, 1103, 1122, 1147, 1152, 1196, 1200, 1210, 1244, 1269, 1280, 1293, 1303, 1315, 1344, 1369, 1375, 1377, 1402, 1406, 1412, 1452, 1464, 1466, 1486, 1494, 1495, 1502, 1505, 1514, 1533, 1600, 1665, 1735, 1752, 2981, 3018, 3034, 3037, 3052, 3055, 3082, 3104, 3111, 3123, 3149, 3152, 3176, 3245, 3598, 3711
Zero-point energy: 766.9 kJ/mol
Entropy at 298.15 K (vibrations below 60 cm^-1 counted as 60): 641.7 J/(mol K)
Rotational constants (GHz): 0.792, 0.089, 0.084